## Bonds broken and formed (calculated, isolated molecules, 298.15 K, bond dissociation enthalpies in kJ/mol, machine-learned potential, ±3 kJ/mol)

CC(C)c1cc2ccc([N+](=O)[O-])cc2o1 + OO (hydrogen peroxide) -> CC(C)O (2-propanol) + O=[N+]([O-])c1ccc2cc(O)oc2c1: ΔH -225.4 kJ/mol
  broken: C-C in CC(C)c1cc2ccc([N+](=O)[O-])cc2o1 468.8, O-O in OO (hydrogen peroxide) 209.5
  formed: C-O in CC(C)O (2-propanol) 398.9, C-O in O=[N+]([O-])c1ccc2cc(O)oc2c1 504.8

CC(C)c1ccc2cc(Br)oc2c1 + ClCl (chlorine) -> Cl (hydrogen chloride) + CC(C)(Cl)c1ccc2cc(Br)oc2c1: ΔH -130.1 kJ/mol
  broken: H-C in CC(C)c1ccc2cc(Br)oc2c1 360.2, Cl-Cl in ClCl (chlorine) 242.0
  formed: H-Cl in Cl (hydrogen chloride) 431.1, C-Cl in CC(C)(Cl)c1ccc2cc(Br)oc2c1 301.2

CC(C)c1ccc2cc(C(F)(F)F)oc2c1 + O (water) -> OC(F)(F)F + CC(C)c1ccc2ccoc2c1: ΔH -1.6 kJ/mol
  broken: C-C in CC(C)c1ccc2cc(C(F)(F)F)oc2c1 481.3, O-H in O (water) 496.4
  formed: C-O in OC(F)(F)F 479.6, C-H in CC(C)c1ccc2ccoc2c1 499.7

CC(C)c1ccc2cc(N)oc2c1 + O (water) -> Nc1cc2ccc(O)cc2o1 + CCC (propane): ΔH 44.2 kJ/mol
  broken: C-C in CC(C)c1ccc2cc(N)oc2c1 422.1, O-H in O (water) 496.4
  formed: C-O in Nc1cc2ccc(O)cc2o1 462.5, C-H in CCC (propane) 411.8